Computed tautomeric equilibria (isolated molecules, 298.15 K, ±0.04 eV)

{"tautomer_a": "CC(=O)Nc1n[nH]oc1=NCc1ncnc2ccccc12", "tautomer_b": "CC(=O)Nc1nnoc1NCc1ncnc2ccccc12", "delta_h_a_to_b_ev": -0.750, "delta_g_a_to_b_ev": -0.784, "b_at_equilibrium": ">99"}
{"tautomer_a": "CC(O)=Nc1n[nH]oc1=NCc1ncnc2ccccc12", "tautomer_b": "CC(=O)Nc1nnoc1NCc1ncnc2ccccc12", "delta_h_a_to_b_ev": -1.014, "delta_g_a_to_b_ev": -1.073, "b_at_equilibrium": ">99"}
{"tautomer_a": "C=C(O)N=c1[nH][nH]oc1=NCc1ncnc2ccccc12", "tautomer_b": "CC(=O)Nc1nnoc1NCc1ncnc2ccccc12", "delta_h_a_to_b_ev": -2.365, "delta_g_a_to_b_ev": -2.433, "b_at_equilibrium": ">99"}